Proton affinities, calculated (isolated molecules, 298.15 K, ±0.5 kcal/mol):

CN(C)C1CCC(=O)C(c2ccccc2)C1:

{"ion_formed": "C[NH+](C)C1CCC(=O)C(c2ccccc2)C1", "atom": "N", "proton_affinity_kcal_per_mol": 227.2}

CC#Cc1ccnc(O)c1:

{"ion_formed": "CC#Cc1cc[nH+]c(O)c1", "atom": "N", "proton_affinity_kcal_per_mol": 222.6}
{"ion_formed": "CC#Cc1ccnc([OH2+])c1", "atom": "O", "proton_affinity_kcal_per_mol": 178.6}

C=CN1CCN(S)CC1:

{"ion_formed": "C=C[NH+]1CCN(S)CC1", "atom": "N", "proton_affinity_kcal_per_mol": 217.7}
{"ion_formed": "C=CN1CC[NH+](S)CC1", "atom": "N", "proton_affinity_kcal_per_mol": 213.6}
{"ion_formed": "C=CN1CCN([SH2+])CC1", "atom": "S", "proton_affinity_kcal_per_mol": 190.3}